# Calculated reaction energies (gas phase, 298.15 K, ±2 to 4 kJ/mol)

reaction: type | reaction enthalpy (kJ/mol)
O=C1NC(C2CO2)C1c1ccc(Cl)s1 + Cl = O=C1NC(C2CO2)C1c1cccs1 + ClCl: reverse of the chlorination of the aromatic ring | 105.4
O=C1NC(C2OC2Cl)C1c1cccs1 + Cl = O=C1NC(C2CO2)C1c1cccs1 + ClCl: reverse of the chlorination of a saturated carbon | 127.2
O=C1NC(C2CO2)C1c1cc([N+](=O)[O-])cs1 + O = O=C1NC(C2CO2)C1c1cccs1 + O[N+](=O)[O-]: reverse of the nitration of the aromatic ring with nitric acid | 117.5
O=C1NC(C2CO2)C1c1sccc1Cl + Cl = O=C1NC(C2CO2)C1c1cccs1 + ClCl: reverse of the chlorination of the aromatic ring | 118.3
O=P(O)(O)OC1CC=CCC1Br = O=P(O)(O)OC=CBr + C=CC=C: reverse of the Diels-Alder reaction with 1,3-butadiene | 195.1
O=P(O)(O)OCC(Br)Br = O=P(O)(O)OC=CBr + Br: reverse of the addition of hydrogen bromide to the C=C bond | 63.6
O=P(O)(O)OCCBr = O=P(O)(O)OC=CBr + [H][H]: reverse of the hydrogenation of the C=C bond | 132.4
O=P(O)(O)O + OC=CBr = O=P(O)(O)OC=CBr + O: reverse of the hydrolysis of the phosphate | 19.9
CS(=O)(=O)CC(Cl)c1cccc(O)c1 + Cl = CS(=O)(=O)CCc1cccc(O)c1 + ClCl: reverse of the chlorination of a saturated carbon | 115.9
CCc1cccc(O)c1 + CS(C)(=O)=O = CS(=O)(=O)CCc1cccc(O)c1 + C: reverse of the exchange of groups with methane | -19.9
CS(=O)(=O)CCc1cc(O)ccc1[N+](=O)[O-] + O = CS(=O)(=O)CCc1cccc(O)c1 + O[N+](=O)[O-]: reverse of the nitration of the aromatic ring with nitric acid | 119.5
CCS(C)(=O)=O + Cc1cccc(O)c1 = CS(=O)(=O)CCc1cccc(O)c1 + C: reverse of the exchange of groups with methane | -16.6
CC(=O)Oc1ccnc([N+](=O)[O-])c1[N+](=O)[O-] + O = CC(=O)Oc1ccncc1[N+](=O)[O-] + O[N+](=O)[O-]: reverse of the nitration of the aromatic ring with nitric acid | 82.9
CC(=O)Oc1ccncc1N + 2 O = CC(=O)Oc1ccncc1[N+](=O)[O-] + 3 [H][H]: reverse of the reduction of the nitro group with hydrogen | 482.5
O=C(CCl)Oc1ccncc1[N+](=O)[O-] + Cl = CC(=O)Oc1ccncc1[N+](=O)[O-] + ClCl: reverse of the chlorination of a saturated carbon | 91.5
CC(=O)O + O=[N+]([O-])c1cnccc1O = CC(=O)Oc1ccncc1[N+](=O)[O-] + O: reverse of the hydrolysis of the C(=O)-O bond | 43.8
OC(O)c1cc(-c2ccccc2)no1 = O=Cc1cc(-c2ccccc2)no1 + O: reverse of the hydration of the carbonyl group | 23.4
COC(O)c1cc(-c2ccccc2)no1 = O=Cc1cc(-c2ccccc2)no1 + CO: reverse of the addition of methanol to the carbonyl group | 43.8
N#CC(O)c1cc(-c2ccccc2)no1 = O=Cc1cc(-c2ccccc2)no1 + C#N: reverse of the addition of hydrogen cyanide to the carbonyl group | 40.6
C=O + Cc1cc(-c2ccccc2)no1 = O=Cc1cc(-c2ccccc2)no1 + C: reverse of the exchange of groups with methane | -26.2
COC(Cl)CPF + Cl = COCCPF + ClCl: reverse of the chlorination of a saturated carbon | 144.2
CCOC + CPF = COCCPF + C: reverse of the exchange of groups with methane | -6.1
COCC(Cl)PF + Cl = COCCPF + ClCl: reverse of the chlorination of a saturated carbon | 113.1
CCPF + COC = COCCPF + C: reverse of the exchange of groups with methane | -22.8
CN(CC(Cl)CCO)CS(C)(=O)=O = CN(C=CCCO)CS(C)(=O)=O + Cl: reverse of the addition of hydrogen chloride to the C=C bond | 33.5
CN(C=CC(Cl)CO)CS(C)(=O)=O + Cl = CN(C=CCCO)CS(C)(=O)=O + ClCl: reverse of the chlorination of a saturated carbon | 132.3
CN(CCCCO)CS(C)(=O)=O = CN(C=CCCO)CS(C)(=O)=O + [H][H]: reverse of the hydrogenation of the C=C bond | 93.1
CN(CS(C)(=O)=O)C(Cl)CCCO = CN(C=CCCO)CS(C)(=O)=O + Cl: reverse of the addition of hydrogen chloride to the C=C bond | 62.9
COC(CC(N)=O)=NCc1ccc(N)c(Cl)c1 + Cl = COC(CC(N)=O)=NCc1ccc(N)cc1 + ClCl: reverse of the chlorination of the aromatic ring | 128.9
COC(CC(N)=O)=NC(Cl)c1ccc(N)cc1 + Cl = COC(CC(N)=O)=NCc1ccc(N)cc1 + ClCl: reverse of the chlorination of a saturated carbon | 129.9
COC(=NCc1ccc(N)cc1)C(Cl)C(N)=O + Cl = COC(CC(N)=O)=NCc1ccc(N)cc1 + ClCl: reverse of the chlorination of a saturated carbon | 99.0
COC(CC(N)=O)=NCc1ccc(N)cc1[N+](=O)[O-] + O = COC(CC(N)=O)=NCc1ccc(N)cc1 + O[N+](=O)[O-]: reverse of the nitration of the aromatic ring with nitric acid | 122.5
NC(=O)C1C(Br)CCCC1Br = NC(=O)C1C=CCCC1Br + Br: reverse of the addition of hydrogen bromide to the C=C bond | 76.1
N + O=C(O)C1C=CCCC1Br = NC(=O)C1C=CCCC1Br + O: reverse of the hydrolysis of the C(=O)-N bond | -7.3
NC(=O)C1C=CCCC1Cl + Br = NC(=O)C1C=CCCC1Br + Cl: reverse of the exchange of bromine for chlorine | -9.4
NC(=O)C1C=CCC=C1 + Br = NC(=O)C1C=CCCC1Br: reverse of the loss of hydrogen bromide | -66.9
N#Cc1cc(Br)cc([N+](=O)[O-])n1 + O = N#Cc1cc(Br)ccn1 + O[N+](=O)[O-]: reverse of the nitration of the aromatic ring with nitric acid | 103.5
N#Cc1nccc(Br)c1[N+](=O)[O-] + O = N#Cc1cc(Br)ccn1 + O[N+](=O)[O-]: reverse of the nitration of the aromatic ring with nitric acid | 71.5
NC(=O)c1cc(Br)ccn1 = N#Cc1cc(Br)ccn1 + O: reverse of the addition of water to the C≡N bond | 106.2
NC(CCl)CC1CC1 + Cl = CC(N)CC1CC1 + ClCl: reverse of the chlorination of a saturated carbon | 123.0
CC(N)(Cl)CC1CC1 + Cl = CC(N)CC1CC1 + ClCl: reverse of the chlorination of a saturated carbon | 158.2
CCC1CC1 + CCN = CC(N)CC1CC1 + C: reverse of the exchange of groups with methane | -26.9
CCCCC(C)N = CC(N)CC1CC1 + [H][H]: reverse of the opening of the three-membered ring with hydrogen | 147.2
CC(C)C + CCOC(=O)CSC = CSCC(=O)OCC(C)(C)C + C: reverse of the exchange of groups with methane | -24.1
CSCC(=O)OC(Cl)C(C)(C)C + Cl = CSCC(=O)OCC(C)(C)C + ClCl: reverse of the chlorination of a saturated carbon | 126.2
CSC(Cl)C(=O)OCC(C)(C)C + Cl = CSCC(=O)OCC(C)(C)C + ClCl: reverse of the chlorination of a saturated carbon | 107.7
CC(=O)OCC(C)(C)C + CSC = CSCC(=O)OCC(C)(C)C + C: reverse of the exchange of groups with methane | -10.1